Effects of one substituent, computed (gas phase, 298.15 K, machine-learned potential, ±0.02 eV):

Bond dissociation enthalpy:

substituent	molecule	product	bond dissociation enthalpy (eV)
dimethylamino	CSc1cccc(N(C)C)c1	CSc1c[c]cc(N(C)C)c1 + [H]	4.819
tert-butyl	CSc1cccc(C(C)(C)C)c1	CSc1c[c]cc(C(C)(C)C)c1 + [H]	4.822
cyclopropyl	CSc1cccc(C2CC2)c1	CSc1c[c]cc(C2CC2)c1 + [H]	4.825
amino	CSc1cccc(N)c1	CSc1c[c]cc(N)c1 + [H]	4.826
methyl	CSc1cccc(C)c1	CSc1c[c]cc(C)c1 + [H]	4.828
H	methylthiobenzene, CSc1ccccc1	CSc1c[c]ccc1 + [H]	4.834
aminomethyl	CSc1cccc(CN)c1	CSc1c[c]cc(CN)c1 + [H]	4.864
isopropyl	CSc1cccc(C(C)C)c1	CSc1c[c]cc(C(C)C)c1 + [H]	4.865
ethyl	CCc1cccc(SC)c1	CCc1c[c]cc(SC)c1 + [H]	4.868
methoxy	COc1cccc(SC)c1	COc1c[c]cc(SC)c1 + [H]	4.869
methylthio	CSc1cccc(SC)c1	CSc1c[c]cc(SC)c1 + [H]	4.873
benzyl	CSc1cccc(Cc2ccccc2)c1	CSc1c[c]cc(Cc2ccccc2)c1 + [H]	4.874
mercapto	CSc1cccc(S)c1	CSc1c[c]cc(S)c1 + [H]	4.876
phenyl	CSc1cccc(-c2ccccc2)c1	CSc1c[c]cc(-c2ccccc2)c1 + [H]	4.877
vinyl	C=Cc1cccc(SC)c1	C=Cc1c[c]cc(SC)c1 + [H]	4.880
hydroxymethyl	CSc1cccc(CO)c1	CSc1c[c]cc(CO)c1 + [H]	4.880
hydroxy	CSc1cccc(O)c1	CSc1c[c]cc(O)c1 + [H]	4.884
bromo	CSc1cccc(Br)c1	CSc1c[c]cc(Br)c1 + [H]	4.887
acetamido	CSc1cccc(NC(C)=O)c1	CSc1c[c]cc(NC(C)=O)c1 + [H]	4.889
acetoxy	CSc1cccc(OC(C)=O)c1	CSc1c[c]cc(OC(C)=O)c1 + [H]	4.889
chloro	CSc1cccc(Cl)c1	CSc1c[c]cc(Cl)c1 + [H]	4.892
acetyl	CSc1cccc(C(C)=O)c1	CSc1c[c]cc(C(C)=O)c1 + [H]	4.892
carbamoyl	CSc1cccc(C(N)=O)c1	CSc1c[c]cc(C(N)=O)c1 + [H]	4.893
ethynyl	C#Cc1cccc(SC)c1	C#Cc1c[c]cc(SC)c1 + [H]	4.894
methoxycarbonyl	COC(=O)c1cccc(SC)c1	COC(=O)c1c[c]cc(SC)c1 + [H]	4.894
fluoro	CSc1cccc(F)c1	CSc1c[c]cc(F)c1 + [H]	4.896
carboxy	CSc1cccc(C(=O)O)c1	CSc1c[c]cc(C(=O)O)c1 + [H]	4.899
formyl	CSc1cccc(C=O)c1	CSc1c[c]cc(C=O)c1 + [H]	4.900
methylsulfonyl	CSc1cccc(S(C)(=O)=O)c1	CSc1c[c]cc(S(C)(=O)=O)c1 + [H]	4.905
trifluoromethyl	CSc1cccc(C(F)(F)F)c1	CSc1c[c]cc(C(F)(F)F)c1 + [H]	4.911
cyano	CSc1cccc(C#N)c1	CSc1c[c]cc(C#N)c1 + [H]	4.915
nitro	CSc1cccc([N+](=O)[O-])c1	CSc1c[c]cc([N+](=O)[O-])c1 + [H]	4.917

substituent	molecule	product	bond dissociation enthalpy (eV)
bromo	C=CCC(N)CBr	C=CC[C](N)CBr + [H]	3.687
methylsulfonyl	C=CCC(N)CS(C)(=O)=O	C=CC[C](N)CS(C)(=O)=O + [H]	3.849
nitro	C=CCC(N)C[N+](=O)[O-]	C=CC[C](N)C[N+](=O)[O-] + [H]	3.853
tert-butyl	C=CCC(N)CC(C)(C)C	C=CC[C](N)CC(C)(C)C + [H]	3.878
chloro	C=CCC(N)CCl	C=CC[C](N)CCl + [H]	3.883
methylthio	C=CCC(N)CSC	C=CC[C](N)CSC + [H]	3.898
isopropyl	C=CCC(N)CC(C)C	C=CC[C](N)CC(C)C + [H]	3.899
aminomethyl	C=CCC(N)CCN	C=CC[C](N)CCN + [H]	3.900
dimethylamino	C=CCC(N)CN(C)C	C=CC[C](N)CN(C)C + [H]	3.903
vinyl	C=CCC(N)CC=C	C=CC[C](N)CC=C + [H]	3.913
acetoxy	C=CCC(N)COC(C)=O	C=CC[C](N)COC(C)=O + [H]	3.914
mercapto	C=CCC(N)CS	C=CC[C](N)CS + [H]	3.914
trifluoromethyl	C=CCC(N)CC(F)(F)F	C=CC[C](N)CC(F)(F)F + [H]	3.919
formyl	C=CCC(N)CC=O	C=CC[C](N)CC=O + [H]	3.921
fluoro	C=CCC(N)CF	C=CC[C](N)CF + [H]	3.924
H	C=CCC(C)N	C=CC[C](C)N + [H]	3.929
methoxycarbonyl	C=CCC(N)CC(=O)OC	C=CC[C](N)CC(=O)OC + [H]	3.934
cyclopropyl	C=CCC(N)CC1CC1	C=CC[C](N)CC1CC1 + [H]	3.949
amino	C=CCC(N)CN	C=CC[C](N)CN + [H]	3.949
carbamoyl	C=CCC(N)CC(N)=O	C=CC[C](N)CC(N)=O + [H]	3.953
phenyl	C=CCC(N)Cc1ccccc1	C=CC[C](N)Cc1ccccc1 + [H]	3.956
ethyl	C=CCC(N)CCC	C=CC[C](N)CCC + [H]	3.957
acetyl	C=CCC(N)CC(C)=O	C=CC[C](N)CC(C)=O + [H]	3.957
methyl	C=CCC(N)CC	C=CC[C](N)CC + [H]	3.957
acetamido	C=CCC(N)CNC(C)=O	C=CC[C](N)CNC(C)=O + [H]	3.963
cyano	C=CCC(N)CC#N	C=CC[C](N)CC#N + [H]	3.971
methoxy	C=CCC(N)COC	C=CC[C](N)COC + [H]	3.971
ethynyl	C#CCC(N)CC=C	C#CC[C](N)CC=C + [H]	3.972
benzyl	C=CCC(N)CCc1ccccc1	C=CC[C](N)CCc1ccccc1 + [H]	3.974
hydroxymethyl	C=CCC(N)CCO	C=CC[C](N)CCO + [H]	3.988
carboxy	C=CCC(N)CC(=O)O	C=CC[C](N)CC(=O)O + [H]	3.996
hydroxy	C=CCC(N)CO	C=CC[C](N)CO + [H]	4.022

Proton affinity:

substituent	molecule	product	proton affinity (eV)
nitro	CC(=O)c1ncc([N+](=O)[O-])cn1	CC(=O)c1ncc([N+](=O)[O-])c[nH+]1	8.927
cyano	CC(=O)c1ncc(C#N)cn1	CC(=O)c1ncc(C#N)c[nH+]1	8.950
trifluoromethyl	CC(=O)c1ncc(C(F)(F)F)cn1	CC(=O)c1ncc(C(F)(F)F)c[nH+]1	9.122
methylsulfonyl	CC(=O)c1ncc(S(C)(=O)=O)cn1	CC(=O)c1ncc(S(C)(=O)=O)c[nH+]1	9.185
fluoro	CC(=O)c1ncc(F)cn1	CC(=O)c1ncc(F)c[nH+]1	9.199
formyl	CC(=O)c1ncc(C=O)cn1	CC(=O)c1ncc(C=O)c[nH+]1	9.254
chloro	CC(=O)c1ncc(Cl)cn1	CC(=O)c1ncc(Cl)c[nH+]1	9.264
bromo	CC(=O)c1ncc(Br)cn1	CC(=O)c1ncc(Br)c[nH+]1	9.296
carboxy	CC(=O)c1ncc(C(=O)O)cn1	CC(=O)c1ncc(C(=O)O)c[nH+]1	9.327
acetyl	CC(=O)c1cnc(C(C)=O)nc1	CC(=O)c1cnc(C(C)=O)[nH+]c1	9.407
carbamoyl	CC(=O)c1ncc(C(N)=O)cn1	CC(=O)c1ncc(C(N)=O)c[nH+]1	9.419
ethynyl	C#Cc1cnc(C(C)=O)nc1	C#Cc1cnc(C(C)=O)[nH+]c1	9.424
methoxycarbonyl	COC(=O)c1cnc(C(C)=O)nc1	COC(=O)c1cnc(C(C)=O)[nH+]c1	9.444
mercapto	CC(=O)c1ncc(S)cn1	CC(=O)c1ncc(S)c[nH+]1	9.464
H	CC(=O)c1ncccn1	CC(=O)c1nccc[nH+]1	9.470
hydroxy	CC(=O)c1ncc(O)cn1	CC(=O)c1ncc(O)c[nH+]1	9.490
acetoxy	CC(=O)Oc1cnc(C(C)=O)nc1	CC(=O)Oc1cnc(C(C)=O)[nH+]c1	9.565
vinyl	C=Cc1cnc(C(C)=O)nc1	C=Cc1cnc(C(C)=O)[nH+]c1	9.589
methyl	CC(=O)c1ncc(C)cn1	CC(=O)c1ncc(C)c[nH+]1	9.614
methylthio	CSc1cnc(C(C)=O)nc1	CSc1cnc(C(C)=O)[nH+]c1	9.627
methoxy	COc1cnc(C(C)=O)nc1	COc1cnc(C(C)=O)[nH+]c1	9.631
ethyl	CCc1cnc(C(C)=O)nc1	CCc1cnc(C(C)=O)[nH+]c1	9.657
phenyl	CC(=O)c1ncc(-c2ccccc2)cn1	CC(=O)c1ncc(-c2ccccc2)c[nH+]1	9.695
isopropyl	CC(=O)c1ncc(C(C)C)cn1	CC(=O)c1ncc(C(C)C)c[nH+]1	9.702
hydroxymethyl	CC(=O)c1ncc(CO)cn1	CC(=O)c1ncc(CO)c[nH+]1	9.704
cyclopropyl	CC(=O)c1ncc(C2CC2)cn1	CC(=O)c1ncc(C2CC2)c[nH+]1	9.713
acetamido	CC(=O)Nc1cnc(C(C)=O)nc1	CC(=O)Nc1cnc(C(C)=O)[nH+]c1	9.736
amino	CC(=O)c1ncc(N)cn1	CC(=O)c1ncc(N)c[nH+]1	9.741
tert-butyl	CC(=O)c1ncc(C(C)(C)C)cn1	CC(=O)c1ncc(C(C)(C)C)c[nH+]1	9.756
aminomethyl	CC(=O)c1ncc(CN)cn1	CC(=O)c1ncc(CN)c[nH+]1	9.765
benzyl	CC(=O)c1ncc(Cc2ccccc2)cn1	CC(=O)c1ncc(Cc2ccccc2)c[nH+]1	9.769
dimethylamino	CC(=O)c1ncc(N(C)C)cn1	CC(=O)c1ncc(N(C)C)c[nH+]1	9.972